Calculated geometry (gas phase, Å, at the energy minimum)

32
C15H16O
H 0.97 -2.08 1.73
H -0.56 4.64 1.74
C -0.44 -1.28 -2.06
H 2.04 -3.43 3.46
C -0.99 -0.14 -2.55
C 2.18 -4.24 2.76
H -3.36 3.71 -1.55
C -2.28 1.91 -2.05
C -0.74 5.33 0.90
H -0.09 -0.71 0.01
C 1.71 -4.02 1.41
C 0.65 -2.64 -0.34
H 1.86 -4.82 0.69
H 0.20 5.51 0.38
C -0.13 1.67 -1.03
O -1.73 4.82 0.03
C 0.05 -1.50 -0.72
C -2.46 3.13 -1.41
H 3.11 -5.50 4.18
C -1.47 3.62 -0.56
H 0.51 3.27 0.24
H -3.06 1.54 -2.70
H -1.40 -0.18 -3.55
H 0.79 -3.44 -1.06
C 1.11 -2.88 1.01
C -0.29 2.89 -0.38
H -0.40 -2.13 -2.73
H 0.80 1.14 -0.91
H 2.92 -6.20 2.48
H -1.13 6.26 1.28
C -1.13 1.15 -1.86
C 2.77 -5.38 3.16

Structure: C=C/C=C/C=C/C=C\c1ccc(OC)cc1